## Reaction enthalpies from bond strengths (calculated, isolated molecules, 298.15 K, bond dissociation enthalpies in kJ/mol, ±2 kJ/mol)

COCOC(=O)NCC(=O)OC + methane, C -> CCNC(=O)OCOC + methyl formate, COC=O; broken C-C in COCOC(=O)NCC(=O)OC 361, C-H in methane, C 438; formed C-C in CCNC(=O)OCOC 352, C-H in methyl formate, COC=O 416; ΔH 799 - 768 = 31 kJ/mol